## Calculated proton affinities (gas phase, 298.15 K, ±0.5 kcal/mol)

### C=CCC(N)(N)O

ion formed         atom  proton affinity (kcal/mol)
C=CCC(N)([NH3+])O  N     219.4

### CP(C)C1CS1

ion formed      atom  proton affinity (kcal/mol)
C[PH+](C)C1CS1  P     224.5
CP(C)C1C[SH+]1  S     200.5

### CCc1cc(CC)[nH]n1

ion formed            atom  proton affinity (kcal/mol)
CCc1cc(CC)[nH+][nH]1  N     225.0

### C=COC(C=CCOC)C(=O)OC

ion formed                atom  proton affinity (kcal/mol)
C=COC(C=CC[OH+]C)C(=O)OC  O     215.7
C=COC(C=CCOC)C(=[OH+])OC  O     206.3
C=C[OH+]C(C=CCOC)C(=O)OC  O     201.3
C=COC(C=CCOC)C(=O)[OH+]C  O     187.9

### CC(C)(C)c1ccc2cccc(C=O)c2c1

ion formed                       atom  proton affinity (kcal/mol)
CC(C)(C)c1ccc2cccc(C=[OH+])c2c1  O     208.8

### C=CC(=O)CNC(C)=O

ion formed            atom  proton affinity (kcal/mol)
C=CC(=O)CNC(C)=[OH+]  O     215.8

### CCCC(=O)Nc1cccc(N(C)C)c1

ion formed                    atom  proton affinity (kcal/mol)
CCCC(=O)Nc1cccc([NH+](C)C)c1  N     229.5
CCCC(=[OH+])Nc1cccc(N(C)C)c1  O     222.1

### SCCc1cccc(C2CC2)c1

ion formed               atom  proton affinity (kcal/mol)
[SH2+]CCc1cccc(C2CC2)c1  S     196.4

### N#Cc1cc[nH]c1

ion formed         atom  proton affinity (kcal/mol)
[NH+]#Cc1cc[nH]c1  N     200.7

### CP(C)CC(=O)ON=Cc1ccccc1

ion formed                   atom  proton affinity (kcal/mol)
C[PH+](C)CC(=O)ON=Cc1ccccc1  P     230.5
CP(C)CC(=O)O[NH+]=Cc1ccccc1  N     217.3
CP(C)CC(=[OH+])ON=Cc1ccccc1  O     213.9
CP(C)CC(=O)[OH+]N=Cc1ccccc1  O     191.3

### CSCCC(C)SC

ion formed      atom  proton affinity (kcal/mol)
CSC(C)CC[SH+]C  S     211.0
CSCCC(C)[SH+]C  S     210.7